Bonds broken and formed, computed (isolated molecules, 298.15 K, bond dissociation enthalpies in kJ/mol, from a machine-learned potential, ±2 kJ/mol)

OCC1CCOC1 + Cl -> OCCl + C1CCOC1
Broken: C-C in OCC1CCOC1 358.5, Cl-H in Cl 431.1
Formed: C-Cl in OCCl 348.1, C-H in C1CCOC1 409.2
ΔH = 789.6 - 757.3 = 32.3 kJ/mol

O=CC1C=CCCC1 + O -> O=CO + C1=CCCCC1
Broken: C-C in O=CC1C=CCCC1 282.1, O-H in O 496.4
Formed: C-O in O=CO 456.8, C-H in C1=CCCCC1 351.1
ΔH = 778.5 - 807.9 = -29.4 kJ/mol

CC(=O)CSSCC(F)F + Cl -> FC(F)CSSCCl + CC=O
Broken: C-C in CC(=O)CSSCC(F)F 323.6, Cl-H in Cl 431.1
Formed: C-Cl in FC(F)CSSCCl 321.9, C-H in CC=O 372.9
ΔH = 754.7 - 694.8 = 59.9 kJ/mol